## Calculated conformers (isolated molecules, atoms numbered as in the SMILES, hydrogens last, ±0.004 eV)

### N#C[C@]1(CC(F)(F)F)C[C@H](O)c2nnccc2O1

conformer: shape | energy above the lowest (eV)
1: C2-C3-C4-C5 -171°; C3-C4-C5-F6 73°; C9-C10-O11-H24 -170° | 0.000
2: C2-C3-C4-C5 -74°; C3-C4-C5-F6 48°; C9-C10-O11-H24 -170° | 0.011
3: C2-C3-C4-C5 69°; C3-C4-C5-F6 74°; C9-C10-O11-H24 -168° | 0.043
4: C2-C3-C4-C5 -174°; C3-C4-C5-F6 -50°; C9-C10-O11-H24 -141°; hydrogen bond O11-H···N13 2.11 Å | 0.085

### N#C[C@]1(CC(F)(F)F)C[C@@H](O)c2nnccc2O1

1: C2-C3-C4-C5 -170°; C3-C4-C5-F6 73°; C9-C10-O11-H24 155°; hydrogen bond O11-H···N13 2.19 Å | 0.000
2: C2-C3-C4-C5 -71°; C3-C4-C5-F6 -72°; C9-C10-O11-H24 158°; hydrogen bond O11-H···N13 2.22 Å | 0.010
3: C2-C3-C4-C5 68°; C3-C4-C5-F6 -167°; C9-C10-O11-H24 158°; hydrogen bond O11-H···N13 2.22 Å | 0.025
4: C2-C3-C4-C5 71°; C3-C4-C5-F6 -168°; C9-C10-O11-H24 177° | 0.045
5: C2-C3-C4-C5 -55°; C3-C4-C5-F6 -54°; C9-C10-O11-H24 179° | 0.103